# Heats of reaction (calculated, gas phase, 298.15 K, ±3 kJ/mol)

{"reaction": "OCCC#Cc1c[nH]c(O)n1 + methane, C -> C#Cc1c[nH]c(O)n1 + 1-propanol, CCCO", "delta_h_kj_per_mol": 34.7}
{"reaction": "OCCC#Cc1c[nH]c(O)n1 -> O=CCC#Cc1c[nH]c(O)n1 + hydrogen, [H][H]", "delta_h_kj_per_mol": 81.0}
{"reaction": "CP(C)c1cc(-c2ccco2)[nH]n1 + nitric acid, O[N+](=O)[O-] -> CP(C)c1n[nH]c(-c2ccco2)c1[N+](=O)[O-] + water, O", "delta_h_kj_per_mol": -120.5}
{"reaction": "CP(C)c1cc(-c2ccco2)[nH]n1 + chlorine, ClCl -> CP(C)c1n[nH]c(-c2ccco2)c1Cl + hydrogen chloride, Cl", "delta_h_kj_per_mol": -114.3}
{"reaction": "O=CC1CCCC1F + hydrogen cyanide, C#N -> N#CC(O)C1CCCC1F", "delta_h_kj_per_mol": -60.0}
{"reaction": "O=CC1CCCC1F + methylamine, CN -> CN=CC1CCCC1F + water, O", "delta_h_kj_per_mol": -22.0}
{"reaction": "C=CC(C)(C)COC + hydrogen bromide, Br -> COCC(C)(C)C(C)Br", "delta_h_kj_per_mol": -81.3}
{"reaction": "C=CC(C)(C)COC + water, O -> COCC(C)(C)C(C)O", "delta_h_kj_per_mol": -56.5}
{"reaction": "CC(C)(C)c1ccc2cc(O)oc2c1 + chlorine, ClCl -> CC(C)(C)c1cc(Cl)c2cc(O)oc2c1 + hydrogen chloride, Cl", "delta_h_kj_per_mol": -125.2}
{"reaction": "CC(C)(C)c1ccc2cc(O)oc2c1 + nitric acid, O[N+](=O)[O-] -> CC(C)(C)c1cc2oc(O)cc2cc1[N+](=O)[O-] + water, O", "delta_h_kj_per_mol": -99.0}
{"reaction": "O=[N+]([O-])c1ccc(C2=NNCC2)cc1 + chlorine, ClCl -> O=[N+]([O-])c1ccc(C2=NNCC2)c(Cl)c1 + hydrogen chloride, Cl", "delta_h_kj_per_mol": -105.4}
{"reaction": "O=[N+]([O-])c1ccc(C2=NNCC2)cc1 + chlorine, ClCl -> O=[N+]([O-])c1ccc(C2=NNC(Cl)C2)cc1 + hydrogen chloride, Cl", "delta_h_kj_per_mol": -140.1}
{"reaction": "C[Si](C)(C)c1cccc(CCC(=O)O)c1 + chlorine, ClCl -> C[Si](C)(C)c1cccc(CCC(=O)O)c1Cl + hydrogen chloride, Cl", "delta_h_kj_per_mol": -128.5}
{"reaction": "C[Si](C)(C)c1cccc(CCC(=O)O)c1 -> CCc1cccc([Si](C)(C)C)c1 + carbon dioxide, O=C=O", "delta_h_kj_per_mol": -25.0}
{"reaction": "CC(=O)CC(=O)Nc1cccc(C(N)=O)c1 + hydroxylamine, NO -> CC(CC(=O)Nc1cccc(C(N)=O)c1)=NO + water, O", "delta_h_kj_per_mol": -48.2}
{"reaction": "CC(=O)CC(=O)Nc1cccc(C(N)=O)c1 + chlorine, ClCl -> CC(=O)C(Cl)C(=O)Nc1cccc(C(N)=O)c1 + hydrogen chloride, Cl", "delta_h_kj_per_mol": -99.5}